# Calculated reaction thermochemistry (gas phase, 298.15 K, ±1.8 to 4 kJ/mol)

| reaction | reaction enthalpy (kJ/mol) | Gibbs energy of reaction (kJ/mol) | log10 K |
| --- | --- | --- | --- |
| CP(C)NCC1(P(C)C)CCCCC1N + chlorine (ClCl) = CP(C)NCC1(P(C)C)CCCCC1(N)Cl + hydrogen chloride (Cl) | -140.8 | -136.8 | 24.0 |
| CP(C)NCC1(P(C)C)CCCCC1N + methane (C) = CNP(C)C + CP(C)C1(C)CCCCC1N | 16.5 | 1.9 | -0.3 |
| CP(C)NCC1(P(C)C)CCCCC1N + chlorine (ClCl) = CP(C)NCC1(P(C)C)CCC(Cl)CC1N + hydrogen chloride (Cl) | -130.8 | -127.1 | 22.3 |
| CC(C)(C)CSCC(=O)O + chlorine (ClCl) = CC(C)(CCl)CSCC(=O)O + hydrogen chloride (Cl) | -120.7 | -117.0 | 20.5 |
| CC(C)(C)CSCC(=O)O + hydrogen peroxide (OO) = CC(C)(C)CS(=O)CC(=O)O + water (O) | -223.0 | -214.8 | 37.6 |
| CC(C)(C)CSCC(=O)O + methylamine (CN) = CNC(=O)CSCC(C)(C)C + water (O) | -37.4 | -34.4 | 6.0 |
| CC(C)(C)CSCC(=O)O + methane (C) = acetic acid (CC(=O)O) + CSCC(C)(C)C | 6.8 | -5.8 | 1.0 |
| CC#CN1CC1 + hydrogen ([H][H]) = CC=CN1CC1 | -187.2 | -145.6 | 25.5 |
| CC#CN1CC1 + chlorine (ClCl) = ClCC#CN1CC1 + hydrogen chloride (Cl) | -106.3 | -103.8 | 18.2 |
| CC#CN1CC1 + chlorine (ClCl) = CC#CN1CC1Cl + hydrogen chloride (Cl) | -119.5 | -117.9 | 20.7 |
| CC#CN1CC1 + methane (C) = C#CN1CC1 + ethane (CC) | 24.8 | 26.0 | -4.5 |